# Computed geometry (gas phase, Å, at the energy minimum)

## NC/C=C\C=N\C(N)=O, C5H9N3O

Rotational constants (GHz): 4.428, 0.625, 0.564

18
NC/C=C\C=N\C(N)=O
N -0.841 -1.804 -2.804
C -0.800 -0.465 -2.214
C -1.655 -0.453 -0.987
C -1.290 -0.102 0.257
C 0.042 0.327 0.637
N 0.292 0.666 1.848
C 1.659 1.049 2.064
N 1.842 1.387 3.358
O 2.534 1.070 1.223
H -0.355 -2.459 -2.206
H -0.364 -1.809 -3.695
H -1.238 0.223 -2.939
H 0.209 -0.105 -2.001
H -2.673 -0.787 -1.150
H -2.014 -0.136 1.059
H 0.842 0.355 -0.102
H 1.065 1.352 3.988
H 2.745 1.691 3.664

## NC/C=C/C=N\[C@H]1CO1, C6H10N2O

Rotational constants (GHz): 3.339, 0.805, 0.676

19
NC/C=C/C=N\[C@H]1CO1
N -0.725 0.698 -2.843
C -1.811 1.061 -1.952
C -1.592 0.875 -0.478
C -0.479 0.394 0.088
C -0.393 0.274 1.542
N 0.577 -0.119 2.274
C 1.803 -0.554 1.716
C 2.127 -1.972 1.647
O 1.865 -1.222 0.448
H -0.477 -0.275 -2.724
H 0.104 1.237 -2.632
H -2.697 0.491 -2.241
H -2.070 2.107 -2.134
H -2.424 1.158 0.163
H 0.366 0.092 -0.511
H -1.286 0.589 2.081
H 2.608 0.153 1.882
H 3.150 -2.304 1.765
H 1.354 -2.682 1.910

## NC/C=C/C=N\CCl, C5H9ClN2

Rotational constants (GHz): 2.748, 0.837, 0.680

17
NC/C=C/C=N\CCl
N -1.041 -2.083 0.836
C -1.943 -1.311 -0.006
C -1.315 -0.048 -0.498
C -0.044 0.313 -0.280
C 0.457 1.580 -0.799
N 1.633 2.074 -0.702
C 2.640 1.291 -0.030
Cl 2.410 1.283 1.754
H -0.886 -1.604 1.714
H -1.450 -2.979 1.057
H -2.892 -1.049 0.480
H -2.209 -1.923 -0.872
H -1.962 0.616 -1.062
H 0.607 -0.339 0.284
H -0.268 2.186 -1.340
H 3.610 1.743 -0.191
H 2.653 0.249 -0.344

## NC/C=C\C=N\CCl, C5H9ClN2

Rotational constants (GHz): 4.266, 0.534, 0.504

17
NC/C=C\C=N\CCl
N 1.437 -2.684 0.736
C 0.706 -1.916 -0.272
C -0.638 -1.554 0.275
C -1.195 -0.335 0.335
C -0.581 0.898 -0.130
N -1.212 2.006 -0.044
C -0.509 3.159 -0.530
Cl -0.130 4.249 0.834
H 1.663 -2.094 1.525
H 2.311 -3.021 0.358
H 0.561 -2.569 -1.135
H 1.242 -1.033 -0.628
H -1.193 -2.393 0.677
H -2.182 -0.217 0.761
H 0.429 0.858 -0.548
H 0.442 2.925 -1.013
H -1.149 3.724 -1.200

## NC/C=C/C=N/S, C4H8N2S

Rotational constants (GHz): 11.186, 0.651, 0.620

15
NC/C=C/C=N/S
N 1.848 -1.301 -1.506
C 0.958 -1.934 -0.550
C -0.004 -1.054 0.196
C -0.113 0.273 0.057
C -1.072 1.051 0.818
N -1.140 2.322 0.654
S -2.300 3.131 1.595
H 1.320 -0.820 -2.221
H 2.427 -0.609 -1.050
H 0.386 -2.704 -1.073
H 1.568 -2.473 0.179
H -0.655 -1.560 0.903
H 0.513 0.824 -0.632
H -1.716 0.511 1.517
H -2.019 4.343 1.111

## NC/C=C/C=N\S, C4H8N2S

Rotational constants (GHz): 4.845, 0.928, 0.786

15
NC/C=C/C=N\S
N 0.816 0.102 2.351
C 0.256 1.261 1.682
C -0.212 1.091 0.266
C -0.150 -0.041 -0.446
C -0.630 -0.107 -1.817
N -0.631 -1.116 -2.612
S 0.002 -2.584 -2.032
H 1.628 -0.241 1.856
H 0.145 -0.654 2.383
H 0.999 2.061 1.704
H -0.582 1.630 2.278
H -0.632 1.977 -0.204
H 0.264 -0.940 -0.004
H -1.045 0.807 -2.237
H -0.227 -3.245 -3.168